Computed geometry and vibrations (isolated molecules, Å, at the energy minimum)

**O=C(NC1CC1)[C@@H]1CCC[C@H]2CC[C@@H]3CCCN[C@]321, C16H26N2O**

45
O=C(NC1CC1)[C@@H]1CCC[C@H]2CC[C@@H]3CCCN[C@]321 C16H26N2O
H -2.22 -0.21 2.72
C 0.25 4.13 -1.81
C 0.65 4.02 -0.36
N -0.15 -2.46 -0.28
C -2.18 -1.14 2.15
H -1.38 -0.30 -1.17
H -1.02 -2.85 0.04
H 0.87 0.33 -2.00
H -0.10 0.05 2.01
C 0.21 -0.98 1.80
H 3.25 0.03 0.80
C -0.66 3.46 -0.82
H 1.93 -2.52 -2.23
O -1.09 1.78 1.29
H 0.94 -1.71 -3.43
C -0.84 -1.82 2.50
N -0.79 2.04 -0.92
H -0.04 5.09 -2.19
H 1.41 3.30 -0.11
C 1.11 -1.82 -2.36
H 0.77 3.49 -2.51
H 2.20 -1.88 2.03
C 0.07 -1.10 0.26
C -2.38 -0.80 0.66
H -3.02 -1.75 2.48
H -1.55 3.99 -0.52
C 1.70 -0.91 2.09
C 1.49 -0.77 -0.22
H -0.81 -2.86 2.17
H 2.54 -0.23 -2.05
C 2.16 -0.02 0.92
H -1.03 -1.91 -2.15
H 1.90 -0.48 3.07
H -0.24 -3.47 -2.09
H 1.79 1.00 1.06
C -0.16 -2.44 -1.75
H -0.70 -1.81 3.58
H -0.91 1.64 -1.83
C -1.17 -0.21 -0.10
H -2.69 -1.71 0.13
H -3.22 -0.11 0.58
C -1.01 1.27 0.18
C 1.53 -0.49 -1.71
H 1.97 -1.75 -0.14
H 0.63 4.91 0.25

Frequencies (harmonic, cm-1): 26, 46, 58, 98, 121, 134, 148, 177, 199, 245, 269, 289, 310, 319, 336, 377, 380, 406, 431, 443, 460, 478, 498, 501, 539, 568, 606, 620, 686, 753, 768, 789, 799, 824, 835, 835, 847, 859, 877, 884, 896, 907, 933, 938, 958, 962, 991, 1002, 1017, 1028, 1049, 1056, 1063, 1076, 1084, 1092, 1116, 1125, 1128, 1134, 1158, 1167, 1168, 1173, 1188, 1197, 1200, 1213, 1218, 1222, 1257, 1268, 1269, 1280, 1290, 1303, 1313, 1320, 1343, 1354, 1359, 1374, 1376, 1380, 1387, 1403, 1418, 1429, 1467, 1467, 1472, 1477, 1494, 1495, 1501, 1502, 1506, 1513, 1515, 1519, 1522, 1530, 1731, 2956, 2995, 3026, 3032, 3034, 3037, 3039, 3043, 3047, 3059, 3062, 3068, 3072, 3076, 3078, 3095, 3097, 3098, 3104, 3147, 3157, 3163, 3238, 3254, 3535, 3645
Zero-point energy: 11.114 eV
Entropy at 298.15 K (vibrations below 60 cm^-1 counted as 60): 540.5 J/(mol K)
Rotational constants (GHz): 0.524, 0.332, 0.284

**O=C(NC1CC1)[C@@H]1CSC[C@@H]2C[C@@H]21, C10H15NOS**

28
O=C(NC1CC1)[C@@H]1CSC[C@@H]2C[C@@H]21 C10H15NOS
N -0.09 1.55 0.14
C 1.42 -0.27 -0.51
C 0.60 -3.26 -0.03
H -2.32 2.07 1.49
H 1.86 -0.45 1.64
H -2.53 1.51 -0.94
C 1.43 -1.30 -1.63
S 0.05 -2.45 -1.54
H 0.01 1.19 1.06
O 0.39 1.26 -2.05
C 0.51 0.90 -0.89
H 2.42 0.18 -0.50
H -0.36 3.60 -0.35
H -0.16 -3.99 0.24
C -2.12 2.86 0.78
C -0.17 -1.23 1.41
H 2.36 -1.88 -1.61
C 1.20 -0.86 0.88
H -2.61 3.29 -1.35
H -2.38 3.85 1.11
C -0.90 2.71 -0.08
C 0.83 -2.30 1.12
H 1.30 -2.76 1.98
C -2.26 2.52 -0.68
H 1.52 -3.80 -0.25
H 1.36 -0.78 -2.59
H -0.40 -1.01 2.44
H -0.99 -1.15 0.71

Frequencies (harmonic, cm-1): 30, 47, 62, 87, 123, 188, 217, 283, 304, 340, 376, 390, 405, 447, 487, 536, 585, 642, 712, 722, 768, 772, 810, 818, 833, 843, 854, 884, 901, 979, 994, 1005, 1023, 1044, 1053, 1060, 1075, 1080, 1116, 1128, 1144, 1148, 1197, 1200, 1208, 1230, 1235, 1250, 1274, 1284, 1309, 1330, 1346, 1392, 1407, 1416, 1455, 1469, 1475, 1497, 1514, 1543, 1738, 3015, 3038, 3054, 3096, 3132, 3139, 3146, 3147, 3157, 3159, 3166, 3227, 3238, 3256, 3654
Zero-point energy: 6.491 eV
Entropy at 298.15 K (vibrations below 60 cm^-1 counted as 60): 466.0 J/(mol K)
Rotational constants (GHz): 1.292, 0.460, 0.414

**O=C(NC1CC1)c1ccc2nscc2c1, C11H10N2OS**

25
O=C(NC1CC1)c1ccc2nscc2c1 C11H10N2OS
H 1.64 -2.19 4.11
C -0.48 -0.05 -0.86
C -0.31 1.26 -0.48
H -0.12 -0.21 1.66
H 0.29 1.52 0.38
N 0.37 -0.97 1.22
H -2.38 0.34 -3.69
C 1.74 -1.63 3.20
C -0.87 3.66 -1.11
C -1.66 1.95 -2.43
C -1.23 -0.38 -2.04
C -0.90 2.28 -1.27
H -1.30 -1.42 -2.30
C -1.81 0.58 -2.81
O 0.38 -2.25 -0.65
H 1.95 -0.58 3.32
H 2.91 -1.73 1.31
S -1.77 4.35 -2.35
C 2.32 -2.32 2.00
C 0.86 -2.02 2.05
H -0.39 4.25 -0.34
N -2.19 2.98 -3.11
H 0.19 -2.86 2.18
C 0.12 -1.19 -0.10
H 2.62 -3.36 2.09

Frequencies (harmonic, cm-1): 37, 52, 72, 73, 132, 196, 212, 247, 290, 363, 377, 414, 428, 485, 498, 517, 539, 579, 652, 671, 736, 767, 775, 784, 818, 824, 838, 849, 868, 879, 893, 903, 956, 988, 999, 1026, 1056, 1076, 1107, 1129, 1149, 1175, 1199, 1208, 1238, 1259, 1287, 1325, 1341, 1410, 1414, 1467, 1482, 1514, 1522, 1539, 1557, 1664, 1741, 3151, 3158, 3163, 3186, 3204, 3218, 3241, 3244, 3258, 3634
Zero-point energy: 5.211 eV
Entropy at 298.15 K (vibrations below 60 cm^-1 counted as 60): 473.6 J/(mol K)
Rotational constants (GHz): 1.553, 0.242, 0.214